## Enthalpies of homolysis (computed, gas phase, 298.15 K, from a machine-learned potential, ±2 kJ/mol)

### CS(=O)(=O)c1cc(-c2ccccc2)oc1CN

bond	radicals formed	enthalpy of homolysis (kJ/mol)
C-S	[CH3] + NCc1oc(-c2ccccc2)cc1[S](=O)=O	303
C-S	C[S](=O)=O + NCc1[c]cc(-c2ccccc2)o1	378
C-C	CS(=O)(=O)c1c[c]oc1CN + [c]1ccccc1	536
C-C	CS(=O)(=O)c1[c]oc(-c2ccccc2)c1 + [CH2]N	454
C-N	[CH2]c1oc(-c2ccccc2)cc1S(C)(=O)=O + [NH2]	289
C-H	[CH2]S(=O)(=O)c1cc(-c2ccccc2)oc1CN + [H]	436
C-H	CS(=O)(=O)c1[c]c(-c2ccccc2)oc1CN + [H]	505
C-H	CS(=O)(=O)c1cc(-c2[c]cccc2)oc1CN + [H]	473
C-H	CS(=O)(=O)c1cc(-c2c[c]ccc2)oc1CN + [H]	472
C-H	CS(=O)(=O)c1cc(-c2cc[c]cc2)oc1CN + [H]	473
C-H	CS(=O)(=O)c1cc(-c2ccccc2)oc1[CH]N + [H]	313
N-H	CS(=O)(=O)c1cc(-c2ccccc2)oc1C[NH] + [H]	421

### N#CC1CC(O)OC1=O

bond	radicals formed	enthalpy of homolysis (kJ/mol)
C-C	[C]#N + O=C1[CH]CC(O)O1	462
C-O	N#CC1C[CH]OC1=O + [OH]	425
C-H	N#C[C]1CC(O)OC1=O + [H]	371
C-H	N#CC1[CH]C(O)OC1=O + [H]	432
C-H	N#CC1C[C](O)OC1=O + [H]	413
O-H	N#CC1CC([O])OC1=O + [H]	456

### C[Si](C)(C)CCC(=O)O

bond	radicals formed	enthalpy of homolysis (kJ/mol)
C-Si	[CH3] + C[Si](C)CCC(=O)O	389
C-Si	C[Si](C)C + [CH2]CC(=O)O	377
C-C	[CH2][Si](C)(C)C + [CH2]C(=O)O	349
C-C	[CH2]C[Si](C)(C)C + O=[C]O	379
C-O	C[Si](C)(C)CC[C]=O + [OH]	456
C-H	[CH2][Si](C)(C)CCC(=O)O + [H]	423
C-H	C[Si](C)(C)[CH]CC(=O)O + [H]	410
C-H	C[Si](C)(C)C[CH]C(=O)O + [H]	373
O-H	C[Si](C)(C)CCC([O])=O + [H]	456

### CC#CCOP(=O)(O)OC

bond	radicals formed	enthalpy of homolysis (kJ/mol)
C-C	[CH3] + [C]#CCOP(=O)(O)OC	530
C-C	[C]#CC + [CH2]OP(=O)(O)OC	510
C-O	[CH2]C#CC + COP([O])(=O)O	327
O-P	CC#CC[O] + CO[P](=O)O	471
O-P	CC#CCO[P](=O)OC + [OH]	517
O-P	CC#CCO[P](=O)O + C[O]	471
C-O	CC#CCOP([O])(=O)O + [CH3]	382
C-H	[CH2]C#CCOP(=O)(O)OC + [H]	383
C-H	CC#C[CH]OP(=O)(O)OC + [H]	368
O-H	CC#CCOP([O])(=O)OC + [H]	479
C-H	[CH2]OP(=O)(O)OCC#CC + [H]	419